**Computed enthalpies of isomers (isolated molecules, 298.15 K, ±0.4 kcal/mol)**

C6H5NO2

{"isomer": "O=NOc1ccccc1", "relative_enthalpy_kcal_per_mol": 34.7}
{"isomer": "N#CCCC(=C=O)C=O", "relative_enthalpy_kcal_per_mol": 0.0}
{"isomer": "C#C/C=C/C=N/C(=O)O", "relative_enthalpy_kcal_per_mol": 21.6}

C5H6S

{"isomer": "C#CC/C=C/S", "relative_enthalpy_kcal_per_mol": 9.1}
{"isomer": "CC#C/C=C\\S", "relative_enthalpy_kcal_per_mol": 0.0}
{"isomer": "C#C/C=C\\CS", "relative_enthalpy_kcal_per_mol": 6.4}

C6H7ClN2O

{"isomer": "ClCc1cc([C@H]2CO2)[nH]n1", "relative_enthalpy_kcal_per_mol": 22.2}
{"isomer": "NNc1cccc(Cl)c1O", "relative_enthalpy_kcal_per_mol": 2.7}
{"isomer": "OCCc1cnncc1Cl", "relative_enthalpy_kcal_per_mol": 13.5}
{"isomer": "Cl[C@H]1CCc2cn[nH]c2O1", "relative_enthalpy_kcal_per_mol": 0.0}
{"isomer": "NCc1onc2c1C[C@H]2Cl", "relative_enthalpy_kcal_per_mol": 60.2}
{"isomer": "Cc1ccc(NO)nc1Cl", "relative_enthalpy_kcal_per_mol": 13.0}
{"isomer": "OCCc1ccc(Cl)nn1", "relative_enthalpy_kcal_per_mol": 10.1}
{"isomer": "ClCc1cc([C@H]2CO2)n[nH]1", "relative_enthalpy_kcal_per_mol": 23.1}